Bonds broken and formed, calculated (isolated molecules, 298.15 K, bond dissociation enthalpies in kJ/mol, ±2 kJ/mol)

C#CCNCOC + Br (hydrogen bromide) -> C#CBr (bromoacetylene) + CNCOC
Broken: C-C in C#CCNCOC 490, Br-H in Br (hydrogen bromide) 365
Formed: C-Br in C#CBr (bromoacetylene) 399, C-H in CNCOC 394
ΔH = 855 - 793 = 62 kJ/mol

C1CC1CNCC1CC1 + F (hydrogen fluoride) -> FCC1CC1 (fluoromethylcyclopropane) + NCC1CC1 (aminomethylcyclopropane)
Broken: C-N in C1CC1CNCC1CC1 336, F-H in F (hydrogen fluoride) 570
Formed: C-F in FCC1CC1 (fluoromethylcyclopropane) 462, N-H in NCC1CC1 (aminomethylcyclopropane) 417
ΔH = 906 - 879 = 27 kJ/mol

C=CCNCC#N + C (methane) -> C=CC (propene) + CNCC#N
Broken: C-C in C=CCNCC#N 398, C-H in C (methane) 438
Formed: C-C in C=CC (propene) 423, C-H in CNCC#N 396
ΔH = 836 - 819 = 17 kJ/mol

C=CCNCC(C)(C)C + BrBr (bromine) -> C=CCNCBr + CC(C)(C)Br
Broken: C-C in C=CCNCC(C)(C)C 333, Br-Br in BrBr (bromine) 192
Formed: C-Br in C=CCNCBr 290, C-Br in CC(C)(C)Br 297
ΔH = 525 - 587 = -62 kJ/mol